**Computed bond dissociation enthalpy by substituent (gas phase, 298.15 K, from a machine-learned potential, ±0.6 kcal/mol)**

substituent: molecule | product | bond dissociation enthalpy (kcal/mol)
vinyl: C=CCC(=O)c1cccc(SC)c1 | [CH2]C=C + CSc1cccc([C]=O)c1 | 69.2
bromo: CSc1cccc(C(=O)CBr)c1 | CSc1cccc([C]=O)c1 + [CH2]Br | 81.4
trifluoromethyl: CSc1cccc(C(=O)CC(F)(F)F)c1 | CSc1cccc([C]=O)c1 + [CH2]C(F)(F)F | 83.5
ethyl: CCCC(=O)c1cccc(SC)c1 | [CH2]CC + CSc1cccc([C]=O)c1 | 84.5
aminomethyl: CSc1cccc(C(=O)CCN)c1 | CSc1cccc([C]=O)c1 + [CH2]CN | 86.1

methoxy: COc1cccc(S(=O)(=O)NCN(C)C)c1 | COc1c[c]cc(S(=O)(=O)NCN(C)C)c1 + [H] | 113.0
vinyl: C=Cc1cccc(S(=O)(=O)NCN(C)C)c1 | C=Cc1c[c]cc(S(=O)(=O)NCN(C)C)c1 + [H] | 113.1
carbamoyl: CN(C)CNS(=O)(=O)c1cccc(C(N)=O)c1 | CN(C)CNS(=O)(=O)c1c[c]cc(C(N)=O)c1 + [H] | 113.3
carboxy: CN(C)CNS(=O)(=O)c1cccc(C(=O)O)c1 | CN(C)CNS(=O)(=O)c1c[c]cc(C(=O)O)c1 + [H] | 113.5
nitro: CN(C)CNS(=O)(=O)c1cccc([N+](=O)[O-])c1 | CN(C)CNS(=O)(=O)c1c[c]cc([N+](=O)[O-])c1 + [H] | 113.8

methylthio: CSCOC(=O)OCc1ccco1 | [CH2]SC + [O]C(=O)OCc1ccco1 | 81.0
dimethylphosphino: CP(C)COC(=O)OCc1ccco1 | [CH2]P(C)C + [O]C(=O)OCc1ccco1 | 83.4
bromo: O=C(OCBr)OCc1ccco1 | [O]C(=O)OCc1ccco1 + [CH2]Br | 87.2
H: COC(=O)OCc1ccco1 | [CH3] + [O]C(=O)OCc1ccco1 | 88.2
hydroxymethyl: O=C(OCCO)OCc1ccco1 | [O]C(=O)OCc1ccco1 + [CH2]CO | 90.8